## Conformers of CCc1cccc(NS(=O)(=O)[C@@H]2CCC[C@H](N)C2)c1 (calculated, gas phase, atoms numbered as in the SMILES, hydrogens last, from a machine-learned potential, ±0.4 kJ/mol)

| conformer | shape | ΔE (kJ/mol) |
| --- | --- | --- |
| 1 | C1-C2-C3-C4 -92°; C6-C7-N8-S9 57°; C7-N8-S9-O10 -64°; N8-S9-C12-C13 -177°; C15-C16-N17-H37 -60°; S9 on C12 equatorial; N17 on C16 equatorial | 0.00 |
| 2 | C1-C2-C3-C4 93°; C6-C7-N8-S9 -129°; C7-N8-S9-O10 176°; N8-S9-C12-C13 54°; C15-C16-N17-H37 179°; S9 on C12 equatorial; N17 on C16 equatorial | 2.54 |
| 3 | C1-C2-C3-C4 -91°; C6-C7-N8-S9 -127°; C7-N8-S9-O10 -53°; N8-S9-C12-C13 54°; C15-C16-N17-H37 61°; S9 on C12 equatorial; N17 on C16 equatorial | 4.15 |
| 4 | C1-C2-C3-C4 81°; C6-C7-N8-S9 49°; C7-N8-S9-O10 -177°; N8-S9-C12-C13 -65°; C15-C16-N17-H37 60°; S9 on C12 equatorial; N17 on C16 equatorial | 7.88 |
| 5 | C1-C2-C3-C4 93°; C6-C7-N8-S9 29°; C7-N8-S9-O10 142°; N8-S9-C12-C13 -175°; C15-C16-N17-H37 60°; S9 on C12 equatorial; N17 on C16 equatorial | 9.99 |